Calculated bond dissociation enthalpies (gas phase, 298.15 K, ±1.9 kJ/mol)

O=Cc1cocc1F:

| bond | radicals formed | bond dissociation enthalpy (kJ/mol) |
| --- | --- | --- |
| C-H | O=[C]c1cocc1F + [H] (hydrogen atom) | 378 |
| C-C | [CH]=O (formyl radical) + Fc1[c]coc1 | 440 |
| C-H | O=Cc1[c]occ1F + [H] (hydrogen atom) | 503 |
| C-H | O=Cc1co[c]c1F + [H] (hydrogen atom) | 512 |
| C-F | O=Cc1[c]coc1 + [F] (fluorine atom) | 529 |

O=Cc1cocc1O:

| bond | radicals formed | bond dissociation enthalpy (kJ/mol) |
| --- | --- | --- |
| O-H | [O]c1cocc1C=O + [H] (hydrogen atom) | 367 |
| C-H | O=[C]c1cocc1O + [H] (hydrogen atom) | 386 |
| C-C | [CH]=O (formyl radical) + Oc1[c]coc1 | 464 |
| C-H | O=Cc1[c]occ1O + [H] (hydrogen atom) | 498 |
| C-O | O=Cc1[c]coc1 + [OH] (hydroxyl radical) | 499 |
| C-H | O=Cc1co[c]c1O + [H] (hydrogen atom) | 512 |